Deprotonation enthalpies of COC(=O)COCC(C)C, calculated (gas phase, 298.15 K, ±0.5 kcal/mol):

{"ion_formed": "COC(=O)[CH-]OCC(C)C", "atom": "C", "deprotonation_enthalpy_kcal_per_mol": 369.9}